Computed conformers (isolated molecules, atoms numbered as in the SMILES, hydrogens last, ±0.1 kcal/mol)

Cc1ccc([C@H]2C=C[C@H](CO)C=C2)cc1:

conformer: shape, ΔE (kcal/mol)
1: C4-C5-C6-C7 120°; C8-C9-C10-O11 -61°; C9-C10-O11-H27 -45°, 0.00
2: C4-C5-C6-C7 116°; C8-C9-C10-O11 174°; C9-C10-O11-H27 73°, 0.65
3: C4-C5-C6-C7 116°; C8-C9-C10-O11 172°; C9-C10-O11-H27 174°, 0.73
4: C4-C5-C6-C7 117°; C8-C9-C10-O11 -63°; C9-C10-O11-H27 -179°, 2.12

Cc1ccc([C@H]2C=C[C@@H](N(C)C)C=C2)cc1:

1: C4-C5-C6-C7 126°; C8-C9-N10-C11 56°, 0.00
2: C4-C5-C6-C7 125°; C8-C9-N10-C11 -167°, 0.08
3: C4-C5-C6-C7 115°; C8-C9-N10-C11 -58°, 2.01
4: C4-C5-C6-C7 -62°; C8-C9-N10-C11 -180°, 2.08

Cc1ccc([C@H]2C=C[C@H](N(C)C)C=C2)cc1:

1: C4-C5-C6-C7 117°; C8-C9-N10-C11 164°, 0.00
2: C4-C5-C6-C7 118°; C8-C9-N10-C11 58°, 3.16

Cc1ccc([C@H]2C=C[C@@H](S)C=C2)cc1:

1: C4-C5-C6-C7 117°; C8-C9-S10-H24 62°, 0.00
2: C4-C5-C6-C7 117°; C8-C9-S10-H24 -171°, 0.91

Cc1ccc([C@H]2C=C[C@@H]([Si](C)(C)C)C=C2)cc1:

1: C4-C5-C6-C7 102°; C8-C9-Si10-C11 65°, 0.00
2: C4-C5-C6-C7 114°; C8-C9-Si10-C11 -57°, 0.01

ClC[C@H]1C=C[C@@H](C2CCC2)C=C1:

1: Cl1-C2-C3-C4 65°; C5-C6-C7-C8 -65°, 0.00
2: Cl1-C2-C3-C4 -63°; C5-C6-C7-C8 -65°, 0.30
3: Cl1-C2-C3-C4 171°; C5-C6-C7-C8 -52°, 0.55
4: Cl1-C2-C3-C4 -64°; C5-C6-C7-C8 -179°, 1.16
5: Cl1-C2-C3-C4 64°; C5-C6-C7-C8 51°, 1.19